## Reaction enthalpies from bond strengths, computed (gas phase, 298.15 K, bond dissociation enthalpies in kcal/mol, machine-learned potential, ±0.5 kcal/mol)

CC(=O)c1c[nH]c(F)n1 + N (ammonia) -> CC(N)=O (acetamide) + Fc1ncc[nH]1; broken C-C in CC(=O)c1c[nH]c(F)n1 106.0, N-H in N (ammonia) 107.2; formed C-N in CC(N)=O (acetamide) 98.0, C-H in Fc1ncc[nH]1 118.4; ΔH 213.2 - 216.4 = -3.2 kcal/mol